## Acidities, calculated (gas phase, 298.15 K, from a machine-learned potential, ±0.4 kcal/mol)

### CCNC(=O)OCCO

ion formed,atom,deprotonation enthalpy (kcal/mol)
CC[N-]C(=O)OCCO,N,352.2
CCNC(=O)OCC[O-],O,370.6

### N#CCC(=S)CBr

ion formed,atom,deprotonation enthalpy (kcal/mol)
N#C[CH-]C(=S)CBr,C,317.7

### O=C(O)CC(=O)C(F)F

ion formed,atom,deprotonation enthalpy (kcal/mol)
O=C(O)[CH-]C(=O)C(F)F,C,319.6
O=C([O-])CC(=O)C(F)F,O,327.8

### CCc1ncc[nH]1

ion formed,atom,deprotonation enthalpy (kcal/mol)
CCc1ncc[n-]1,N,350.0

### NCCC(O)=CS

ion formed,atom,deprotonation enthalpy (kcal/mol)
NCCC(O)=C[S-],S,337.4
NCCC([O-])=CS,O,348.7